Reaction enthalpies from bond strengths, calculated (gas phase, 298.15 K, bond dissociation enthalpies in kJ/mol, from a machine-learned potential, ±2 kJ/mol)

NC(=O)c1ccc(O)nn1 + N (ammonia) → Nc1ccc(O)nn1 + NC=O (formamide): ΔH 44.2 kJ/mol
  broken: C-C in NC(=O)c1ccc(O)nn1 428.7, N-H in N (ammonia) 448.6
  formed: C-N in Nc1ccc(O)nn1 440.5, C-H in NC=O (formamide) 392.6